Computed proton affinities (gas phase, 298.15 K, machine-learned potential, ±0.5 kcal/mol):

NCC1CCC(Br)C1

{"ion_formed": "[NH3+]CC1CCC(Br)C1", "atom": "N", "proton_affinity_kcal_per_mol": 225.2}

NCC1CCC(C(F)F)C1

{"ion_formed": "[NH3+]CC1CCC(C(F)F)C1", "atom": "N", "proton_affinity_kcal_per_mol": 224.8}

NCC1CCC(C2CC2)C1

{"ion_formed": "[NH3+]CC1CCC(C2CC2)C1", "atom": "N", "proton_affinity_kcal_per_mol": 224.9}